Reaction enthalpies from bond strengths, calculated (isolated molecules, 298.15 K, bond dissociation enthalpies in kcal/mol, from a machine-learned potential, ±0.5 kcal/mol)

OCN1CCC(F)C1 + CCl -> CF + OCN1CCC(Cl)C1; broken F-C in OCN1CCC(F)C1 113.0, C-Cl in CCl 83.6; formed F-C in CF 110.3, C-Cl in OCN1CCC(Cl)C1 82.5; ΔH 196.6 - 192.8 = 3.8 kcal/mol